## Bond lengths and angles, computed (gas phase, atoms numbered as in the SMILES, hydrogens last)

### OCC[C@@]1(/C=N/[C@H]2CCCCS2)CC[C@H]1F

| bond | length (Å) |
| --- | --- |
| O1-C2 | 1.423 |
| C2-C3 | 1.515 |
| C3-C4 | 1.527 |
| C4-C5 | 1.493 |
| C5=N6 | 1.268 |
| N6-C7 | 1.452 |
| C7-C8 | 1.525 |
| C8-C9 | 1.525 |
| C9-C10 | 1.525 |
| C10-C11 | 1.520 |
| C11-S12 | 1.810 |
| C4-C13 | 1.561 |
| C13-C14 | 1.547 |
| C14-C15 | 1.525 |
| C15-F16 | 1.381 |
| C15-C4 | 1.540 |
| S12-C7 | 1.815 |

| angle | value (degrees) |
| --- | --- |
| O1-C2-C3 | 106.6 |
| C2-C3-C4 | 113.8 |
| C3-C4-C5 | 110.5 |
| C3-C4-C13 | 111.0 |
| C3-C4-C15 | 114.5 |
| C5-C4-C13 | 115.5 |
| C5-C4-C15 | 116.8 |
| C13-C4-C15 | 86.7 |
| C4-C5-N6 | 122.5 |
| C5-N6-C7 | 117.2 |
| N6-C7-C8 | 110.0 |
| N6-C7-S12 | 109.4 |
| C8-C7-S12 | 111.8 |
| C7-C8-C9 | 113.4 |

### CC(C)(C)[C@@H](O)C(=O)OCS(C)(=O)=O

| bond | length (Å) |
| --- | --- |
| C1-C2 | 1.526 |
| C2-C3 | 1.528 |
| C2-C4 | 1.528 |
| C2-C5 | 1.551 |
| C5-O6 | 1.409 |
| C5-C7 | 1.513 |
| C7=O8 | 1.207 |
| C7-O9 | 1.341 |
| O9-C10 | 1.413 |
| C10-S11 | 1.814 |
| S11-C12 | 1.763 |
| S11=O13 | 1.433 |
| S11=O14 | 1.432 |

| angle | value (degrees) |
| --- | --- |
| C1-C2-C3 | 110.0 |
| C1-C2-C4 | 109.9 |
| C1-C2-C5 | 110.4 |
| C3-C2-C4 | 109.0 |
| C3-C2-C5 | 110.8 |
| C4-C2-C5 | 106.7 |
| C2-C5-O6 | 111.9 |
| C2-C5-C7 | 113.0 |
| O6-C5-C7 | 107.7 |
| C5-C7-O8 | 123.5 |
| C5-C7-O9 | 113.4 |
| O8-C7-O9 | 123.1 |
| C7-O9-C10 | 115.9 |
| O9-C10-S11 | 113.6 |

### C=C/C=C/[C@@H](O)C(C)=O

| bond | length (Å) |
| --- | --- |
| C1=C2 | 1.338 |
| C2-C3 | 1.453 |
| C3=C4 | 1.338 |
| C4-C5 | 1.498 |
| C5-O6 | 1.401 |
| C5-C7 | 1.529 |
| C7-C8 | 1.499 |
| C7=O9 | 1.212 |

| angle | value (degrees) |
| --- | --- |
| C1-C2-C3 | 123.5 |
| C2-C3-C4 | 123.7 |
| C3-C4-C5 | 123.9 |
| C4-C5-O6 | 110.8 |
| C4-C5-C7 | 110.8 |
| O6-C5-C7 | 109.6 |
| C5-C7-C8 | 118.1 |
| C5-C7-O9 | 119.0 |
| C8-C7-O9 | 122.9 |

### O=CCC(=O)Nc1cncnc1

| bond | length (Å) |
| --- | --- |
| O1=C2 | 1.211 |
| C2-C3 | 1.503 |
| C3-C4 | 1.523 |
| C4=O5 | 1.215 |
| C4-N6 | 1.358 |
| N6-C7 | 1.400 |
| C7:C8 | 1.395 |
| C8:N9 | 1.336 |
| N9:C10 | 1.329 |
| C10:N11 | 1.335 |
| N11:C12 | 1.327 |
| C12:C7 | 1.394 |

| angle | value (degrees) |
| --- | --- |
| O1-C2-C3 | 126.5 |
| C2-C3-C4 | 122.0 |
| C3-C4-O5 | 119.1 |
| C3-C4-N6 | 116.0 |
| O5-C4-N6 | 124.9 |
| C4-N6-C7 | 127.0 |
| N6-C7-C8 | 125.8 |
| N6-C7-C12 | 117.7 |
| C8-C7-C12 | 116.6 |
| C7-C8-N9 | 120.9 |
| C8-N9-C10 | 117.3 |
| N9-C10-N11 | 126.7 |
| C10-N11-C12 | 115.8 |
| N11-C12-C7 | 122.8 |

### O[C@@H]1C[C@@H]1/C=C\c1ccc(Cl)cc1

| bond | length (Å) |
| --- | --- |
| O1-C2 | 1.396 |
| C2-C3 | 1.481 |
| C3-C4 | 1.525 |
| C4-C5 | 1.470 |
| C5=C6 | 1.342 |
| C6-C7 | 1.470 |
| C7:C8 | 1.399 |
| C8:C9 | 1.388 |
| C9:C10 | 1.388 |
| C10-Cl11 | 1.732 |
| C10:C12 | 1.388 |
| C12:C13 | 1.389 |
| C4-C2 | 1.513 |
| C13:C7 | 1.399 |

| angle | value (degrees) |
| --- | --- |
| O1-C2-C3 | 115.7 |
| O1-C2-C4 | 119.6 |
| C3-C2-C4 | 61.2 |
| C2-C3-C4 | 60.4 |
| C3-C4-C5 | 119.1 |
| C3-C4-C2 | 58.4 |
| C5-C4-C2 | 119.3 |
| C4-C5-C6 | 126.7 |
| C5-C6-C7 | 127.3 |
| C6-C7-C8 | 119.3 |
| C6-C7-C13 | 122.6 |
| C8-C7-C13 | 118.0 |
| C7-C8-C9 | 121.5 |
| C8-C9-C10 | 119.1 |

### O[C@@H]1C[C@H]1/C=C\c1ccc(Cl)cc1

| bond | length (Å) |
| --- | --- |
| O1-C2 | 1.398 |
| C2-C3 | 1.494 |
| C3-C4 | 1.514 |
| C4-C5 | 1.475 |
| C5=C6 | 1.342 |
| C6-C7 | 1.469 |
| C7:C8 | 1.400 |
| C8:C9 | 1.389 |
| C9:C10 | 1.388 |
| C10-Cl11 | 1.731 |
| C10:C12 | 1.388 |
| C12:C13 | 1.387 |
| C4-C2 | 1.498 |
| C13:C7 | 1.399 |

| angle | value (degrees) |
| --- | --- |
| O1-C2-C3 | 119.5 |
| O1-C2-C4 | 115.0 |
| C3-C2-C4 | 60.8 |
| C2-C3-C4 | 59.7 |
| C3-C4-C5 | 120.3 |
| C3-C4-C2 | 59.5 |
| C5-C4-C2 | 120.5 |
| C4-C5-C6 | 126.1 |
| C5-C6-C7 | 127.3 |
| C6-C7-C8 | 122.9 |
| C6-C7-C13 | 118.9 |
| C8-C7-C13 | 118.1 |
| C7-C8-C9 | 121.0 |
| C8-C9-C10 | 119.4 |